Reaction enthalpies from bond strengths, calculated (isolated molecules, 298.15 K, bond dissociation enthalpies in kcal/mol, ±0.5 kcal/mol):

NC1CC(O)OC1=O + water (O) → hydrogen peroxide (OO) + NC1CCOC1=O: ΔH 72.3 kcal/mol
  broken: O-C in NC1CC(O)OC1=O 101.2, O-H in water (O) 118.6
  formed: O-O in hydrogen peroxide (OO) 50.1, C-H in NC1CCOC1=O 97.4

CSCNC(=O)NCNC(C)=O + water (O) → CSCNC(=O)NCO + acetamide (CC(N)=O): ΔH 7.7 kcal/mol
  broken: C-N in CSCNC(=O)NCNC(C)=O 95.1, O-H in water (O) 118.6
  formed: C-O in CSCNC(=O)NCO 94.4, N-H in acetamide (CC(N)=O) 111.6